**Bonds broken and formed (computed, gas phase, 298.15 K, bond dissociation enthalpies in kJ/mol, ±3 kJ/mol)**

C=CC(OCC=CF)c1ccc(C)cc1 + S -> Cc1ccc(S)cc1 + C=CCOCC=CF; broken C-C in C=CC(OCC=CF)c1ccc(C)cc1 358.4, S-H in S 380.5; formed C-S in Cc1ccc(S)cc1 367.3, C-H in C=CCOCC=CF 338.5; ΔH 738.9 - 705.8 = 33.1 kJ/mol

COCCC(=O)NCc1ccc(C(F)(F)F)cc1 + Cl -> COCCC(=O)NCCl + FC(F)(F)c1ccccc1; broken C-C in COCCC(=O)NCc1ccc(C(F)(F)F)cc1 405.0, Cl-H in Cl 431.1; formed C-Cl in COCCC(=O)NCCl 328.7, C-H in FC(F)(F)c1ccccc1 473.1; ΔH 836.1 - 801.8 = 34.3 kJ/mol

Nc1nnc(S(=O)(=O)COC(F)(F)F)nc1CCC=O + N -> NCC=O + Cc1nc(S(=O)(=O)COC(F)(F)F)nnc1N; broken C-C in Nc1nnc(S(=O)(=O)COC(F)(F)F)nc1CCC=O 313.9, N-H in N 448.6; formed C-N in NCC=O 331.9, C-H in Cc1nc(S(=O)(=O)COC(F)(F)F)nnc1N 381.6; ΔH 762.5 - 713.5 = 49.0 kJ/mol